# Calculated tautomers (isolated molecules, 298.15 K, machine-learned potential, ±3 kJ/mol)

tautomer A,tautomer B,ΔH (A to B) (kJ/mol),ΔG (A to B) (kJ/mol),B at equilibrium (%)
SCC(Nc1nc(Cl)c(Cl)o1)Oc1ncno1,SCC(N=c1[nH]c(Cl)c(Cl)o1)Oc1ncno1,39,40,<1